Calculated enthalpies of isomers (isolated molecules, 298.15 K, ±1 kJ/mol)

C8H11NO2

isomer: enthalpy above the lowest of these (kJ/mol)
COC/C=N/Cc1ccco1: 0
COC/C=N\Cc1ccco1: 11

C8H6BrFN5O2P

C[P@](CC#N)[C@](Br)(C=O)[C@@](F)(C#N)c1nnno1: 0
C[P@](CC#N)[C@@](Br)(C=O)[C@](F)(C#N)c1nnno1: 2
C[P@](CC#N)[C@](Br)(C=O)[C@](F)(C#N)c1nnno1: 3
C[P@](CC#N)[C@@](Br)(C=O)[C@@](F)(C#N)c1nnno1: 4